# Bond lengths and angles of C=CCC(=O)C(=O)CC=O (computed, gas phase, atoms numbered as in the SMILES, hydrogens last)

| bond | length (Å) |
| --- | --- |
| C1=C2 | 1.331 |
| C2-C3 | 1.493 |
| C3-C4 | 1.503 |
| C4=O5 | 1.210 |
| C4-C6 | 1.534 |
| C6=O7 | 1.207 |
| C6-C8 | 1.507 |
| C8-C9 | 1.507 |
| C9=O10 | 1.207 |

| angle | value (degrees) |
| --- | --- |
| C1-C2-C3 | 123.5 |
| C2-C3-C4 | 113.1 |
| C3-C4-O5 | 125.2 |
| C3-C4-C6 | 116.3 |
| O5-C4-C6 | 118.5 |
| C4-C6-O7 | 120.8 |
| C4-C6-C8 | 115.4 |
| O7-C6-C8 | 123.7 |
| C6-C8-C9 | 110.1 |
| C8-C9-O10 | 123.0 |